## Proton affinities of COC(O)(CC(=O)O)Cc1ccc([N+](=O)[O-])cc1 (calculated, gas phase, 298.15 K, ±3 kJ/mol)

| ion formed | atom | proton affinity (kJ/mol) |
| --- | --- | --- |
| C[OH+]C(O)(CC(=O)O)Cc1ccc([N+](=O)[O-])cc1 | O | 846 |
| COC(O)(CC(O)=[OH+])Cc1ccc([N+](=O)[O-])cc1 | O | 843 |
| COC([OH2+])(CC(=O)O)Cc1ccc([N+](=O)[O-])cc1 | O | 826 |